Electron affinities of radicals, computed (isolated molecules, 298.15 K, machine-learned potential, ±2 kJ/mol)

| radical | anion | electron affinity (kJ/mol) |
| --- | --- | --- |
| C=Cc1cc(C(C)C)nc([NH])n1 | C=Cc1cc(C(C)C)nc([NH-])n1 | 238.5 |